# Computed deprotonation enthalpies (gas phase, 298.15 K, from a machine-learned potential, ±0.5 kcal/mol)

## O=C(NCS)c1cccc(O)c1

ion formed: atom, deprotonation enthalpy (kcal/mol)
O=C(NCS)c1cccc([O-])c1: O, 339.6
O=C(NC[S-])c1cccc(O)c1: S, 339.8
O=C([N-]CS)c1cccc(O)c1: N, 343.6

## CC(Br)CCN

CC(Br)CC[NH-]: N, 388.3

## NC(=O)c1ccc(N)nn1

[NH-]c1ccc(C(N)=O)nn1: N, 345.9
[NH-]C(=O)c1ccc(N)nn1: N, 360.8